# Computed reaction thermochemistry (isolated molecules, 298.15 K, ±0.03 eV)

{"reaction": "CC#CC=C=CB(O)O + Br → CC#CC=CC(Br)B(O)O", "type": "addition of hydrogen bromide to the C=C bond", "heat_of_reaction_ev": -1.073, "delta_g_ev": -0.585}
{"reaction": "CC#CC=C=CB(O)O + ClCl → OB(O)C=C=CC#CCCl + Cl", "type": "chlorination of a saturated carbon", "heat_of_reaction_ev": -1.033, "delta_g_ev": -0.990}
{"reaction": "CC#CC=C=CB(O)O + Cl → CC#CC=C(Cl)CB(O)O", "type": "addition of hydrogen chloride to the C=C bond", "heat_of_reaction_ev": -1.115, "delta_g_ev": -0.634}
{"reaction": "CC#CC=C=CB(O)O + C=CC=C → CC#CC1CC=CCC1=CB(O)O", "type": "Diels-Alder reaction with 1,3-butadiene", "heat_of_reaction_ev": -1.980, "delta_g_ev": -1.323}
{"reaction": "CC#CC=C=CB(O)O + [H][H] → CC#CC=CCB(O)O", "type": "hydrogenation of the C=C bond", "heat_of_reaction_ev": -1.715, "delta_g_ev": -1.310}
{"reaction": "CC#CC=C=CB(O)O + C=CC=C → CC#CC=C1CC=CCC1B(O)O", "type": "Diels-Alder reaction with 1,3-butadiene", "heat_of_reaction_ev": -2.131, "delta_g_ev": -1.479}
{"reaction": "CC#CC=C=CB(O)O + [H][H] → CC=CC=C=CB(O)O", "type": "hydrogenation of the C#C bond to C=C", "heat_of_reaction_ev": -1.808, "delta_g_ev": -1.384}
{"reaction": "CC#CC=C=CB(O)O + BrBr → CC#CC=C(Br)C(Br)B(O)O", "type": "addition of bromine to the C=C bond", "heat_of_reaction_ev": -1.560, "delta_g_ev": -1.047}
{"reaction": "CC#CC=C=CC(=O)O + Br → CC#CC=C(Br)CC(=O)O", "type": "addition of hydrogen bromide to the C=C bond", "heat_of_reaction_ev": -1.244, "delta_g_ev": -0.763}
{"reaction": "CC#CC=C=CC(=O)O + [H][H] → CC=CC=C=CC(=O)O", "type": "hydrogenation of the C#C bond to C=C", "heat_of_reaction_ev": -1.757, "delta_g_ev": -1.330}
{"reaction": "CC#CC=C=CC(=O)O + BrBr → CC#CC=C(Br)C(Br)C(=O)O", "type": "addition of bromine to the C=C bond", "heat_of_reaction_ev": -1.467, "delta_g_ev": -0.947}
{"reaction": "CC#CC=C=CC(=O)O + C=CC=C → CC#CC1CC=CCC1=CC(=O)O", "type": "Diels-Alder reaction with 1,3-butadiene", "heat_of_reaction_ev": -2.291, "delta_g_ev": -1.638}
{"reaction": "CC#CC=C=CC(=O)O + O → CC#CC=CC(O)C(=O)O", "type": "addition of water to the C=C bond", "heat_of_reaction_ev": -0.979, "delta_g_ev": -0.475}
{"reaction": "CC#CC=C=CC(=O)O + [H][H] → CC#CCC=CC(=O)O", "type": "hydrogenation of the C=C bond", "heat_of_reaction_ev": -1.796, "delta_g_ev": -1.404}
{"reaction": "CC#CC=C=CC(=O)O + CO → CC#CC=C=CC(=O)OC + O", "type": "esterification with methanol", "heat_of_reaction_ev": -0.222, "delta_g_ev": -0.165}
{"reaction": "CC#CC=C=CC(=O)O + BrBr → CC#CC(Br)C(Br)=CC(=O)O", "type": "addition of bromine to the C=C bond", "heat_of_reaction_ev": -1.456, "delta_g_ev": -0.937}
{"reaction": "CC#CC=C=CC(C)=O + Cl → CC#CC=C(Cl)CC(C)=O", "type": "addition of hydrogen chloride to the C=C bond", "heat_of_reaction_ev": -1.096, "delta_g_ev": -0.611}
{"reaction": "CC#CC=C=CC(C)=O + O → CC#CC=C=CC(C)(O)O", "type": "hydration of the carbonyl group", "heat_of_reaction_ev": -0.079, "delta_g_ev": 0.444}
{"reaction": "CC#CC=C=CC(C)=O + C → C#CC=C=CC(C)=O + CC", "type": "exchange of groups with methane", "heat_of_reaction_ev": 0.331, "delta_g_ev": 0.336}
{"reaction": "CC#CC=C=CC(C)=O + C=CC=C → CC#CC1CC=CCC1=CC(C)=O", "type": "Diels-Alder reaction with 1,3-butadiene", "heat_of_reaction_ev": -2.143, "delta_g_ev": -1.488}
{"reaction": "CC#CC=C=CC(C)=O + CO → CC#CC=C=CC(C)(O)OC", "type": "addition of methanol to the carbonyl group", "heat_of_reaction_ev": -0.220, "delta_g_ev": 0.364}
{"reaction": "CC#CC=C=CC(C)=O + ClCl → CC#CC=C=CC(=O)CCl + Cl", "type": "chlorination of a saturated carbon", "heat_of_reaction_ev": -1.046, "delta_g_ev": -1.003}
{"reaction": "CC#CC=C=CC(C)=O + [H][H] → CC#CC=CCC(C)=O", "type": "hydrogenation of the C=C bond", "heat_of_reaction_ev": -1.729, "delta_g_ev": -1.328}
{"reaction": "CC#CC=C=CC(C)=O + O → CC#CC(O)C=CC(C)=O", "type": "addition of water to the C=C bond", "heat_of_reaction_ev": -0.699, "delta_g_ev": -0.197}